## Computed electron affinities of radicals (isolated molecules, 298.15 K, machine-learned potential, ±0.5 kcal/mol)

radical: anion; electron affinity (kcal/mol)
CSCC(C)[N]C(C)=O: CSCC(C)[N-]C(C)=O; 66.1
[CH2]C(=O)NC(C)CSC: [CH2-]C(=O)NC(C)CSC; 40.4
CSC[N]C(=O)CCF: CSC[N-]C(=O)CCF; 71.4
CSCNC(=O)[CH]CF: CSCNC(=O)[CH-]CF; 51.9